Bonds broken and formed, calculated (isolated molecules, 298.15 K, bond dissociation enthalpies in kJ/mol, from a machine-learned potential, ±2 kJ/mol)

CCc1cccc(NC(C)=O)c1C + N → CCc1cccc(N)c1C + CC(N)=O
Broken: C-N in CCc1cccc(NC(C)=O)c1C 452.1, N-H in N 448.6
Formed: C-N in CCc1cccc(N)c1C 431.8, N-H in CC(N)=O 466.9
ΔH = 900.7 - 898.7 = 2.0 kJ/mol